Computed tautomers (isolated molecules, 298.15 K, ±0.02 eV)

tautomer A: tautomer B | ΔH (A to B) (eV) | ΔG (A to B) (eV) | B at equilibrium (%)
CCc1c[nH]c(F)n1: CCc1cnc(F)[nH]1 | 0.038 | 0.034 | 21
NC(=O)C1CCC(=O)C(Br)C1: NC(O)=C1CC=C(O)C(Br)C1 | 1.354 | 1.370 | <1
NC(=O)C1CCC(=O)C(Br)C1: NC(O)=C1CCC(O)=C(Br)C1 | 1.294 | 1.310 | <1
NC(=O)C1CCC(=O)C(Br)C1: N=C(O)C1CCC(O)=C(Br)C1 | 0.758 | 0.796 | <1
NC(=O)C1CCC(=O)C(Br)C1: NC(O)=C1CCC(=O)C(Br)C1 | 1.015 | 1.032 | <1
CC(=O)NC1CC(O)CCC1=O: CC(O)=NC1=C(O)CCC(O)C1 | 0.851 | 0.875 | <1
CC(=O)NC1CC(O)CCC1=O: C=C(O)NC1CC(O)CCC1=O | 1.171 | 1.195 | <1
CC(=O)NC1CC(O)CCC1=O: CC(O)=NC1CC(O)CC=C1O | 1.074 | 1.107 | <1
CC(=O)NC1CC(O)CCC1=O: CC(O)=NC1CC(O)CCC1=O | 0.622 | 0.689 | <1
CN(C)c1cccc(C(=O)NC[N+](=O)[O-])c1: CN(C)c1cccc(C(O)=NC=[N+]([O-])O)c1 | 1.034 | 1.053 | <1
CN(C)c1cccc(C(=O)NC[N+](=O)[O-])c1: CN(C)c1cccc(C(O)=NC[N+](=O)[O-])c1 | 0.581 | 0.610 | <1
CN(C)c1cccc(C(=O)NC[N+](=O)[O-])c1: CN(C)c1cccc(C(=O)NC=[N+]([O-])O)c1 | 0.563 | 0.553 | <1